Deprotonation enthalpies of C#CC(C)(CN(c1coc(F)n1)C1(C(=C)O)NCCO1)OCCO (computed, isolated molecules, 298.15 K, ±0.8 kcal/mol)

| ion formed | atom | deprotonation enthalpy (kcal/mol) |
| --- | --- | --- |
| C#CC(C)(CN(c1coc(F)n1)C1(C(=C)[O-])NCCO1)OCCO | O | 339.3 |
| [C-]#CC(C)(CN(c1coc(F)n1)C1(C(=C)O)NCCO1)OCCO | C | 351.9 |
| C#CC(C)(CN(c1coc(F)n1)C1(C(=C)O)NCCO1)OCC[O-] | O | 367.8 |